## Geometry of C#C/C=C\CO[C@@H](C=C)C(C)(C)C, C12H18O, calculated (gas phase, Å, at the energy minimum)

Rotational constants (GHz): 1.201, 0.514, 0.446

31
C#C/C=C\CO[C@@H](C=C)C(C)(C)C
C -0.0057 -1.9692 -3.8440
C -0.9280 -1.6260 -3.1435
C -2.0300 -1.2615 -2.3136
C -2.1149 -0.1046 -1.6412
C -1.0797 0.9760 -1.6485
O -0.6376 1.2630 -0.3303
C 0.2625 0.2778 0.1825
C 1.6218 0.4976 -0.4105
C 2.2515 -0.4048 -1.1610
C 0.2143 0.3557 1.7171
C 1.1650 -0.6900 2.2948
C 0.6098 1.7457 2.2106
C -1.2098 0.0418 2.1724
H 0.8073 -2.2589 -4.4621
H -2.8331 -1.9832 -2.2407
H -2.9857 0.0715 -1.0216
H -0.2407 0.7040 -2.2937
H -1.5142 1.9040 -2.0198
H -0.0881 -0.7212 -0.1086
H 2.0738 1.4661 -0.2290
H 1.7998 -1.3658 -1.3726
H 3.2264 -0.2079 -1.5842
H 2.1994 -0.4853 2.0218
H 0.9131 -1.6898 1.9359
H 1.0928 -0.6944 3.3829
H 1.6466 1.9782 1.9665
H -0.0291 2.5100 1.7714
H 0.5081 1.7925 3.2956
H -1.9128 0.7799 1.7914
H -1.5205 -0.9438 1.8201
H -1.2626 0.0427 3.2619